## Conformers of C(=C/c1ccccc1)/C=C/[C@@H]1CO1, computed (gas phase, atoms numbered as in the SMILES, hydrogens last, from a machine-learned potential, ±0.1 kcal/mol)

conformer: shape | ΔE (kcal/mol)
1: C1-C2-C3-C4 140°; C2-C1-C9-C10 176°; C9-C10-C11-C12 -153° | 0.00
2: C1-C2-C3-C4 38°; C2-C1-C9-C10 -175°; C9-C10-C11-C12 66° | 0.64
3: C1-C2-C3-C4 143°; C2-C1-C9-C10 175°; C9-C10-C11-C12 69° | 0.75